A distorted molecule, calculated forces (kcal/mol/Å, ±0.2) and positions (Å). Atoms in the order of the SMILES, hydrogens last

Fc1cc(-c2ccc(C(F)(F)F)cc2)[nH]n1

Energy above the relaxed shape: 12.7 kcal/mol

atom  Fx (kcal/mol/Å)  Fy (kcal/mol/Å)  Fz (kcal/mol/Å)  x (Å)   y (Å)   z (Å)
F1    0.2              0.3              -0.4             -5.186  1.319   -0.350
C2    -1.8             -0.7             2.5              -3.887  1.209   -0.562
C3    -8.3             4.9              -3.4             -2.988  0.446   0.196
C4    -55.9            -2.1             2.0              -1.773  0.681   -0.421
C5    137.2            93.0             -39.4            -0.544  0.108   -0.092
C6    -40.9            -39.3            15.2             0.700   0.950   -0.409
C7    -18.9            11.9             -6.1             1.970   0.464   -0.133
C8    -7.2             -15.3            6.7              2.115   -0.792  0.446
C9    -0.2             -1.2             0.1              3.482   -1.298  0.798
F10   -0.5             0.0              -0.1             4.420   -0.821  -0.027
F11   0.3              0.3              0.2              3.545   -2.633  0.749
F12   0.1              0.2              -0.1             3.837   -0.937  2.039
C13   20.8             6.5              -1.9             0.995   -1.560  0.748
C14   -31.1            -48.3            20.9             -0.270  -1.075  0.460
N15   5.2              -0.3             -1.3             -2.028  1.532   -1.444
N16   1.7              -0.1             1.4              -3.332  1.860   -1.559
H17   0.4              -0.4             -0.2             -3.188  -0.142  1.072
H18   -2.4             -1.0             0.4              0.592   1.942   -0.826
H19   0.1              0.9              -0.4             2.842   1.059   -0.358
H20   -0.9             0.2              -0.2             1.115   -2.538  1.190
H21   1.9              -9.7             4.3              -1.141  -1.680  0.668
H22   0.2              0.0              -0.2             -1.392  1.832   -2.158